# Reaction energies, calculated (gas phase, 298.15 K, ±0.03 eV)

reaction	type	ΔH (eV)	ΔG (eV)
OB(O)n1cnnc1 + nitric acid, O[N+](=O)[O-] = O=[N+]([O-])c1nncn1B(O)O + water, O	nitration of the aromatic ring with nitric acid	-1.046	-0.976
OB(O)n1cnnc1 + chlorine, ClCl = OB(O)n1cnnc1Cl + hydrogen chloride, Cl	chlorination of the aromatic ring	-1.035	-1.026